# Geometry (calculated, isolated molecules, Å, at the energy minimum)

20
C5H7F3O5
C 0.211 0.644 0.480
H 0.451 -1.147 -2.215
O 2.017 0.131 -1.762
H 1.284 -1.346 -0.636
F 0.938 1.542 -3.116
H -0.893 -1.840 2.254
F 3.079 1.333 -3.204
O -0.114 0.150 -0.804
C -1.843 0.021 2.624
O -3.000 -0.573 2.969
F 1.800 -0.235 -3.946
H 1.205 1.083 0.487
H -0.546 1.390 0.707
C 0.881 -0.640 -1.357
O 0.234 -0.378 1.437
H -3.478 0.053 3.528
H -1.615 -1.098 0.828
C -1.034 -0.897 1.732
O -1.526 1.122 2.980
C 1.949 0.685 -2.985

Structure: O=C(O)COCOCOC(F)(F)F